Acidities, calculated (isolated molecules, 298.15 K, ±0.6 kcal/mol):

OCC(Cc1ccccc1)Cc1ccc(F)cc1

ion formed	atom	deprotonation enthalpy (kcal/mol)
[O-]CC(Cc1ccccc1)Cc1ccc(F)cc1	O	363.3

OCC(Cc1ccco1)c1ccco1

ion formed	atom	deprotonation enthalpy (kcal/mol)
[O-]CC(Cc1ccco1)c1ccco1	O	366.5

OCC(Cc1ccncc1)C1CC1

ion formed	atom	deprotonation enthalpy (kcal/mol)
[O-]CC(Cc1ccncc1)C1CC1	O	364.8